## Electron affinities of radicals, computed (gas phase, 298.15 K, machine-learned potential, ±0.5 kcal/mol)

radical,anion,electron affinity (kcal/mol)
C=C(C)C(C)[CH]C=O,C=C(C)C(C)[CH-]C=O,45.0
C#CC([CH]C(N)=O)CC=O,C#CC([CH-]C(N)=O)CC=O,46.5
C#CCC(C)[CH]C=O,C#CCC(C)[CH-]C=O,47.2
O=C[CH]CCCl,O=C[CH-]CCCl,49.9
C#CC[C](CC=O)C(C)=O,C#CC[C-](CC=O)C(C)=O,50.2
C#CCC(CC=O)C([CH2])=O,C#CCC(CC=O)C([CH2-])=O,51.4
O=C[CH]CC(F)(F)F,O=C[CH-]CC(F)(F)F,52.3
C#CCC([CH]C=O)C(F)F,C#CCC([CH-]C=O)C(F)F,54.3
C#CCC([CH]C=O)C(C)=O,C#CCC([CH-]C=O)C(C)=O,56.2
C#CCC([CH]C=O)C[N+](=O)[O-],C#CCC([CH-]C=O)C[N+](=O)[O-],58.5
C#CC([CH]C=O)CC(N)=O,C#CC([CH-]C=O)CC(N)=O,58.9
[C]#CCC(C)CC=O,[C-]#CCC(C)CC=O,72.7
C#CC(CC=O)CC([NH])=O,C#CC(CC=O)CC([NH-])=O,75.8
[C]#CCC(CC=O)C(C)=O,[C-]#CCC(CC=O)C(C)=O,76.5
[C]#CCC(CC=O)C(F)F,[C-]#CCC(CC=O)C(F)F,78.3
[C]#CCC(CC=O)C[N+](=O)[O-],[C-]#CCC(CC=O)C[N+](=O)[O-],81.3
[C]#CC(CC=O)CC(N)=O,[C-]#CC(CC=O)CC(N)=O,87.8